Acidities (computed, gas phase, 298.15 K, ±0.5 kcal/mol)

CN(C)CC(=O)OCC1CC1

ion formed: atom; deprotonation enthalpy (kcal/mol)
CN(C)[CH-]C(=O)OCC1CC1: C; 368.4

CN(C)CC(=O)OCCN

CN(C)[CH-]C(=O)OCCN: C; 367.7
CN(C)CC(=O)OCC[NH-]: N; 389.4

CN(C)CC(=O)OCCl

CN(C)[CH-]C(=O)OCCl: C; 359.4